Calculated positions (bohr) and forces (hartree/bohr, ±0.00018), distorted molecules. Atoms in the order of the SMILES, hydrogens last

CCCO/C=C/C(C)C

Energy above the relaxed shape: 0.0112 hartree

atom,x (bohr),y (bohr),z (bohr),Fx (hartree/bohr),Fy (hartree/bohr),Fz (hartree/bohr)
C1,0.604,7.306,-2.132,-0.0049,0.0210,0.0299
C2,-0.746,5.254,-3.493,-0.0280,0.0026,-0.0124
C3,-0.951,2.848,-2.080,0.0421,-0.0270,0.0181
O4,1.687,1.927,-1.679,-0.0230,0.0044,-0.0063
C5,1.912,-0.307,-0.440,-0.0243,-0.0018,0.0097
C6,0.080,-1.753,0.627,0.0285,0.0093,-0.0102
C7,0.728,-4.172,1.997,-0.0345,0.0184,0.0029
C8,-0.186,-3.973,4.751,-0.0092,-0.0231,-0.0197
C9,-0.505,-6.374,0.690,-0.0046,-0.0105,-0.0005
H10,2.520,6.779,-1.661,0.0040,-0.0033,0.0005
H11,0.711,9.098,-3.178,-0.0042,-0.0074,0.0015
H12,-0.401,7.672,-0.295,0.0106,0.0006,-0.0155
H13,0.147,4.897,-5.268,0.0054,-0.0043,-0.0144
H14,-2.728,5.799,-3.911,0.0100,0.0016,0.0000
H15,-1.924,1.326,-3.064,-0.0044,0.0034,-0.0027
H16,-1.704,3.063,-0.185,-0.0077,0.0032,0.0019
H17,3.860,-0.808,-0.287,0.0099,-0.0043,0.0004
H18,-1.867,-1.221,0.493,-0.0086,0.0009,0.0004
H19,2.708,-4.395,1.986,0.0256,-0.0034,-0.0004
H20,0.270,-5.679,5.785,0.0019,-0.0041,0.0031
H21,0.668,-2.423,5.635,0.0118,0.0235,0.0151
H22,-2.234,-3.755,4.820,-0.0002,0.0017,-0.0010
H23,-0.067,-8.122,1.619,0.0029,-0.0109,0.0089
H24,-2.546,-6.253,0.641,-0.0060,0.0054,0.0030
H25,0.076,-6.626,-1.232,0.0070,0.0041,-0.0125

Nc1cccnc1OP(=O)(O)O

Energy above the relaxed shape: 0.0623 hartree

atom,x (bohr),y (bohr),z (bohr),Fx (hartree/bohr),Fy (hartree/bohr),Fz (hartree/bohr)
N1,0.962,-4.449,-1.049,0.0275,-0.0614,-0.0073
C2,1.528,-2.377,0.167,0.0394,0.1017,0.0455
C3,3.985,-1.700,1.180,-0.0536,-0.0637,-0.0294
C4,4.357,0.629,2.188,0.0417,0.0212,0.0443
C5,2.487,2.385,2.349,-0.0093,0.0128,-0.0274
N6,0.265,1.884,1.079,0.0343,0.1144,0.0723
C7,-0.165,-0.229,0.346,-0.0576,-0.1286,-0.0873
O8,-2.635,-0.741,-0.920,0.0648,-0.0210,0.0294
P9,-4.583,1.323,-1.815,0.1037,0.0404,0.0892
O10,-6.751,-0.011,-2.355,-0.1103,-0.0386,-0.0387
O11,-4.556,3.182,0.514,-0.0401,0.0037,-0.0191
O12,-3.101,2.727,-3.918,0.0048,0.0227,0.0039
H13,-0.807,-4.823,-1.264,-0.0472,-0.0002,-0.0094
H14,1.813,-6.036,-0.377,0.0043,0.0064,-0.0066
H15,5.261,-3.309,1.237,0.0099,0.0116,0.0000
H16,6.185,1.055,3.167,-0.0180,-0.0047,-0.0135
H17,2.857,4.281,3.085,-0.0087,-0.0094,-0.0036
H18,-2.924,3.522,1.186,0.0207,-0.0014,0.0009
H19,-3.833,2.054,-5.369,-0.0061,-0.0059,-0.0428

COC/C=C\[C@@H]1C[C@H]1C(F)F

Energy above the relaxed shape: 0.1589 hartree

atom,x (bohr),y (bohr),z (bohr),Fx (hartree/bohr),Fy (hartree/bohr),Fz (hartree/bohr)
C1,4.559,-4.433,-4.626,-0.0651,0.0406,-0.0782
O2,2.600,-2.182,-5.020,0.0410,-0.0389,-0.0554
C3,1.673,-1.229,-2.785,0.0298,-0.0530,0.0296
C4,-0.101,0.853,-3.058,0.1597,-0.0643,-0.2231
C5,-1.486,1.934,-1.703,-0.1577,0.0610,0.2536
C6,-1.740,0.873,1.067,0.0113,-0.0055,-0.0048
C7,-4.102,1.152,2.486,-0.0312,-0.0680,0.0526
C8,-1.977,2.659,3.348,-0.0692,0.0399,-0.1421
C9,-0.949,2.222,5.558,0.0724,-0.0308,0.1711
F10,1.447,3.030,5.604,0.0415,0.0117,-0.0047
F11,-0.679,-0.389,6.114,-0.0164,0.0251,-0.0008
H12,6.273,-3.587,-4.096,0.0178,-0.0004,0.0385
H13,3.483,-6.107,-4.049,0.0155,0.0093,0.0208
H14,5.042,-4.831,-6.647,-0.0109,0.0014,0.0120
H15,3.378,-0.919,-1.738,0.0071,0.0277,0.0219
H16,1.104,-2.997,-1.925,-0.0303,0.0047,0.0221
H17,0.123,1.893,-4.919,0.0003,-0.0239,0.0096
H18,-2.875,3.349,-1.766,-0.0051,0.0260,-0.0255
H19,-0.767,-0.876,1.638,0.0000,0.0116,-0.0131
H20,-4.849,-0.398,3.865,0.0270,0.0212,-0.0274
H21,-5.753,1.929,1.860,-0.0325,0.0322,-0.0294
H22,-2.188,4.646,2.934,0.0053,0.0028,-0.0024
H23,-1.664,3.341,7.293,-0.0102,-0.0304,-0.0250

O[C@@H]1CC[C@H]1O

Energy above the relaxed shape: 0.3088 hartree

atom,x (bohr),y (bohr),z (bohr),Fx (hartree/bohr),Fy (hartree/bohr),Fz (hartree/bohr)
O1,0.578,-0.112,4.034,-0.0646,0.1079,0.0160
C2,-0.745,-0.265,1.652,-0.0145,0.1173,0.0220
C3,-0.391,-2.551,0.501,0.1797,0.1183,-0.0975
C4,0.009,-0.990,-2.119,-0.0854,-0.0959,-0.1243
C5,0.722,1.142,-0.859,-0.3715,0.0736,0.0037
O6,-0.712,3.843,-1.261,0.1267,-0.0328,-0.0757
H7,-0.095,1.929,4.708,0.0363,-0.0953,-0.0250
H8,-2.862,0.521,1.345,0.0452,-0.0173,0.0236
H9,1.519,-3.290,0.282,0.0137,0.0069,0.0325
H10,-1.220,-3.970,0.298,-0.1597,-0.2126,-0.0111
H11,-2.115,-0.827,-3.387,0.0646,0.0007,0.0414
H12,1.436,-1.710,-3.545,-0.0197,0.0001,0.0133
H13,2.184,1.279,-0.265,0.3317,0.0462,0.1137
H14,0.934,4.487,-2.782,-0.0825,-0.0170,0.0673

C[C@@H](C[N+](=O)[O-])OC(=O)Cc1ccc(Cl)cc1

Energy above the relaxed shape: 0.0260 hartree

atom,x (bohr),y (bohr),z (bohr),Fx (hartree/bohr),Fy (hartree/bohr),Fz (hartree/bohr)
C1,2.814,-4.016,-0.144,-0.0003,-0.0003,0.0004
C2,4.106,-1.514,-0.641,-0.0001,0.0003,0.0003
C3,5.165,-1.402,-3.284,-0.0004,0.0001,-0.0003
N4,6.442,1.076,-3.748,0.0008,0.0002,0.0006
O5,5.914,2.192,-5.694,-0.0001,0.0000,-0.0001
O6,7.948,1.795,-2.155,-0.0005,-0.0002,-0.0006
O7,2.309,0.524,-0.522,-0.0002,0.0001,0.0000
C8,1.730,1.354,1.818,0.0004,-0.0004,0.0003
O9,2.655,0.526,3.720,0.0000,0.0001,-0.0002
C10,-0.297,3.353,1.706,0.0001,-0.0002,0.0013
C11,-2.843,2.094,1.454,-0.0083,-0.0044,0.0003
C12,-4.047,1.933,-0.881,0.0005,0.0002,0.0005
C13,-6.359,0.709,-1.124,0.0026,-0.0004,0.0081
C14,-7.459,-0.370,0.998,0.0009,-0.0103,0.0487
Cl15,-10.338,-1.901,0.717,-0.0043,-0.0013,-0.0047
C16,-6.399,-0.345,3.542,0.0984,0.0941,-0.1793
C17,-3.986,0.991,3.558,-0.0361,-0.0250,0.0217
H18,4.171,-5.556,-0.281,0.0002,-0.0002,-0.0001
H19,1.304,-4.336,-1.506,0.0000,0.0001,-0.0001
H20,2.020,-4.022,1.751,0.0001,0.0001,-0.0003
H21,5.587,-1.156,0.737,0.0000,0.0000,0.0000
H22,3.702,-1.569,-4.712,0.0002,-0.0001,0.0001
H23,6.605,-2.845,-3.547,0.0002,-0.0001,-0.0001
H24,0.052,4.588,0.100,-0.0003,0.0000,-0.0001
H25,-0.188,4.440,3.447,0.0000,-0.0001,-0.0002
H26,-3.174,2.772,-2.527,0.0002,0.0001,-0.0004
H27,-7.300,0.592,-2.930,-0.0008,-0.0006,0.0008
H28,-7.182,-1.094,4.971,-0.0569,-0.0543,0.1037
H29,-3.056,1.088,5.378,0.0038,0.0023,-0.0006

C[C@@H](O)/C=C\C(=O)c1ccc(C(F)(F)F)cc1

Energy above the relaxed shape: 0.4033 hartree

atom,x (bohr),y (bohr),z (bohr),Fx (hartree/bohr),Fy (hartree/bohr),Fz (hartree/bohr)
C1,-8.457,2.756,2.013,-0.0321,-0.1369,0.0255
C2,-5.534,2.299,2.246,-0.0790,0.1622,-0.1232
O3,-5.259,4.226,3.960,0.1019,0.0275,0.0640
C4,-4.652,-0.184,2.384,-0.1379,-0.0249,0.0877
C5,-2.449,-0.964,2.384,0.1038,0.1174,-0.0938
C6,-0.058,1.066,0.914,-0.3025,0.1535,0.1902
O7,-0.740,3.494,1.504,0.0736,-0.1115,-0.0510
C8,1.608,-0.322,0.018,0.2368,0.0638,-0.0900
C9,1.734,-2.510,-1.040,-0.0464,-0.1204,-0.0326
C10,3.785,-3.495,-2.470,-0.0290,-0.0010,0.0200
C11,5.894,-2.126,-2.810,0.0322,0.0444,0.0103
C12,8.219,-3.222,-4.192,-0.0644,-0.0785,0.0099
F13,9.668,-1.587,-5.053,0.0301,0.0581,-0.0525
F14,7.282,-5.019,-6.138,0.0250,0.0475,0.0367
F15,9.719,-4.607,-2.741,-0.0096,-0.0182,0.0149
C16,6.147,0.483,-1.750,-0.1839,-0.1109,0.0313
C17,3.811,1.407,-0.524,0.0606,-0.1777,-0.1038
H18,-9.438,2.471,4.178,0.0280,-0.0088,-0.0572
H19,-9.462,4.355,1.565,0.0061,0.0516,-0.0222
H20,-9.171,1.157,0.501,0.0052,0.0331,0.0420
H21,-4.882,3.647,0.420,-0.0073,-0.0579,0.0216
H22,-3.380,4.773,3.808,-0.0511,-0.0155,0.0103
H23,-6.220,-1.240,3.655,0.0347,0.0068,-0.0324
H24,-1.608,-2.394,3.007,0.0549,-0.1281,0.0511
H25,-0.090,-3.618,-0.759,0.0296,0.0042,-0.0128
H26,3.627,-5.329,-3.247,-0.0024,-0.0144,-0.0060
H27,7.630,1.121,-2.530,0.1103,0.0810,-0.0328
H28,4.178,2.786,0.472,0.0131,0.1536,0.0947

C=C(C)c1ccc(C(=O)O)s1

Energy above the relaxed shape: 0.2667 hartree

atom,x (bohr),y (bohr),z (bohr),Fx (hartree/bohr),Fy (hartree/bohr),Fz (hartree/bohr)
C1,-1.917,4.083,-3.615,-0.3047,0.1635,-0.1112
C2,-0.254,3.068,-2.714,0.3782,-0.2654,0.1550
C3,2.664,3.163,-3.727,-0.1103,-0.0245,-0.0985
C4,-0.257,0.551,-1.006,0.0122,0.0663,0.0012
C5,-2.442,-0.568,-0.610,0.1007,-0.0939,0.1216
C6,-2.015,-2.443,1.840,-0.0942,0.0972,-0.1653
C7,0.029,-2.485,2.854,0.2338,0.0636,0.0350
C8,1.448,-3.744,4.876,-0.0162,-0.0163,-0.0232
O9,3.710,-3.559,5.248,-0.0414,-0.0095,0.0112
O10,-0.337,-5.372,5.850,-0.0230,0.0734,-0.0660
S11,2.312,-0.353,1.167,-0.0449,0.0011,-0.0195
H12,-3.881,3.533,-2.651,0.0327,0.0283,-0.0394
H13,-1.259,5.471,-5.011,-0.0331,0.0033,0.0003
H14,2.430,4.883,-5.054,0.0206,-0.0367,0.0029
H15,3.814,3.705,-2.431,0.0743,0.0326,0.0911
H16,3.378,1.109,-4.447,-0.0232,0.0566,0.0066
H17,-4.210,-0.285,-0.947,-0.1019,0.0233,-0.0391
H18,-3.275,-3.524,2.472,-0.1161,-0.0843,0.0446
H19,0.454,-6.292,6.959,0.0566,-0.0785,0.0927

CCCC[C@@H](Cl)c1ccc(C(F)(F)F)cc1

Energy above the relaxed shape: 0.1076 hartree

atom,x (bohr),y (bohr),z (bohr),Fx (hartree/bohr),Fy (hartree/bohr),Fz (hartree/bohr)
C1,-5.582,-2.854,4.537,-0.0002,-0.0005,0.0004
C2,-3.499,-4.224,3.106,0.0000,0.0001,-0.0001
C3,-1.204,-2.550,2.650,0.0005,-0.0003,0.0001
C4,0.846,-3.903,1.146,-0.0004,0.0002,0.0002
C5,3.168,-2.260,0.733,0.0015,0.0011,0.0045
Cl6,5.558,-4.095,-0.853,-0.0003,0.0005,-0.0006
C7,2.623,0.101,-0.748,0.0087,-0.0218,0.0213
C8,2.894,2.456,0.391,0.0010,0.0005,0.0029
C9,2.287,4.654,-0.914,0.0053,0.0243,0.0200
C10,1.402,4.492,-3.378,0.0236,0.1113,0.0864
C11,0.816,6.849,-4.837,-0.0048,-0.0059,-0.0125
F12,0.237,8.785,-3.322,0.0017,-0.0047,0.0007
F13,2.783,7.584,-6.254,-0.0001,-0.0011,0.0023
F14,-1.132,6.516,-6.413,0.0012,0.0003,0.0020
C15,1.345,2.181,-3.969,-0.1007,-0.0052,-0.2840
C16,1.748,-0.032,-3.232,0.0410,-0.1121,0.0943
H17,-4.920,-2.232,6.386,0.0000,0.0000,-0.0001
H18,-7.219,-4.068,4.828,0.0003,0.0002,0.0000
H19,-6.206,-1.187,3.502,-0.0002,0.0003,-0.0002
H20,-2.920,-5.908,4.150,0.0001,0.0000,0.0000
H21,-4.221,-4.884,1.288,-0.0001,0.0000,-0.0001
H22,-0.434,-1.929,4.467,0.0000,0.0000,-0.0001
H23,-1.790,-0.843,1.649,-0.0002,0.0002,-0.0001
H24,0.105,-4.484,-0.690,-0.0002,-0.0003,-0.0003
H25,1.430,-5.619,2.129,0.0000,0.0001,-0.0002
H26,4.000,-1.751,2.543,0.0002,-0.0008,0.0005
H27,3.580,2.576,2.313,-0.0003,0.0000,-0.0005
H28,2.489,6.477,-0.020,0.0016,0.0003,0.0042
H29,0.457,2.037,-6.468,0.0234,0.0048,0.0655
H30,1.566,-1.853,-4.143,-0.0026,0.0083,-0.0066